Calculated bonds broken and formed (isolated molecules, 298.15 K, bond dissociation enthalpies in kJ/mol, ±2 kJ/mol):

NCOCC(F)(F)F + Cl (hydrogen chloride) -> NCl + COCC(F)(F)F
Broken: N-C in NCOCC(F)(F)F 373.8, Cl-H in Cl (hydrogen chloride) 431.1
Formed: N-Cl in NCl 256.4, C-H in COCC(F)(F)F 407.5
ΔH = 804.9 - 663.9 = 141.0 kJ/mol

CCC(O)CC(=O)CF + [H][H] (hydrogen) -> CCC(O)CC=O + CF (fluoromethane)
Broken: C-C in CCC(O)CC(=O)CF 351.7, H-H in [H][H] (hydrogen) 435.4
Formed: C-H in CCC(O)CC=O 376.2, C-H in CF (fluoromethane) 422.7
ΔH = 787.1 - 798.9 = -11.8 kJ/mol

C#CCC=[N+]=[N-] + N (ammonia) -> C#CN (aminoacetylene) + CC=[N+]=[N-]
Broken: C-C in C#CCC=[N+]=[N-] 438.5, N-H in N (ammonia) 448.6
Formed: C-N in C#CN (aminoacetylene) 505.5, C-H in CC=[N+]=[N-] 348.1
ΔH = 887.1 - 853.6 = 33.5 kJ/mol